## Enthalpies of isomers (calculated, gas phase, 298.15 K, from a machine-learned potential, ±0.3 kcal/mol)

### C10H20N2

| isomer | relative enthalpy (kcal/mol) |
| --- | --- |
| CC(C)[C@@H]1CCN[C@@H]2CN[C@@H]2C1 | 0.0 |
| CC(C)[C@@H]1CCN[C@H]2CN[C@H]2C1 | 2.0 |
| CC(C)[C@@H]1CCN[C@@H]2CN[C@H]2C1 | 3.0 |
| CC(C)[C@@H]1CCN[C@H]2CN[C@@H]2C1 | 3.6 |

### C16H27N3O4

| isomer | relative enthalpy (kcal/mol) |
| --- | --- |
| O=C(CC(=O)O[C@@H]1CCC[C@H]2OCNC[C@@H]2CC1)N[C@@H]1CCN1 | 0.0 |
| O=C(CC(=O)O[C@@H]1CCC[C@@H]2OCNC[C@H]2CC1)N[C@H]1CCN1 | 0.1 |
| O=C(CC(=O)O[C@@H]1CCC[C@@H]2OCNC[C@H]2CC1)N[C@@H]1CCN1 | 3.1 |
| O=C(CC(=O)O[C@@H]1CCC[C@@H]2OCNC[C@@H]2CC1)N[C@H]1CCN1 | 3.9 |

### C4H7FO2

| isomer | relative enthalpy (kcal/mol) |
| --- | --- |
| O=C(F)CCCO | 0.0 |
| CC(=O)C[C@@H](O)F | 1.6 |
| COC(=O)[C@@H](C)F | 5.7 |
| CCOC(=O)CF | 7.3 |
| O=COCCCF | 8.9 |
| CC(=O)[C@@H](O)CF | 11.8 |
| O[C@@H]1C[C@@H](F)CO1 | 12.7 |
| O=CC[C@@H](F)CO | 17.7 |
| CC(=O)COCF | 18.8 |
| OC[C@@H](O)/C=C/F | 30.0 |
| CO/C=C/OCF | 45.2 |
| COC[C@@H]1O[C@H]1F | 48.7 |